# Geometry and vibrations of N[C@@]1(C(=O)Oc2cnc[nH]2)C[C@@H]2CNC[C@@H]21, C10H14N4O2, calculated (isolated molecules, Å, at the energy minimum)

Vibrational wavenumbers, cm⁻¹: 22, 36, 64, 69, 130, 162, 228, 244, 263, 306, 321, 336, 351, 379, 394, 459, 533, 587, 641, 657, 678, 696, 715, 754, 783, 814, 825, 829, 840, 863, 872, 906, 916, 924, 938, 957, 975, 1013, 1026, 1040, 1065, 1090, 1096, 1127, 1135, 1158, 1180, 1188, 1227, 1255, 1260, 1261, 1281, 1286, 1319, 1326, 1327, 1342, 1344, 1371, 1385, 1459, 1471, 1481, 1496, 1507, 1520, 1617, 1659, 1768, 3039, 3044, 3073, 3096, 3104, 3108, 3122, 3139, 3268, 3274, 3492, 3508, 3582, 3655
Zero-point energy: 652 kJ/mol
Entropy at 298.15 K (vibrations below 60 cm^-1 counted as 60): 488.0 J/(mol K)
Rotational constants (GHz): 1.242, 0.319, 0.292

30
N[C@@]1(C(=O)Oc2cnc[nH]2)C[C@@H]2CNC[C@@H]21
N -2.1925 -1.0722 -0.7872
C -1.0944 -0.1273 -0.7469
C 0.2579 -0.7269 -0.4301
O 1.3091 -0.3998 -0.9259
O 0.1457 -1.6458 0.5563
C 1.2427 -2.2575 1.1040
C 1.2526 -3.1625 2.1236
N 2.5522 -3.5340 2.3853
C 3.2904 -2.8618 1.5373
N 2.5424 -2.0625 0.7255
C -1.1222 0.8186 -1.9613
C -1.6758 1.9584 -1.0754
C -0.7241 3.1394 -0.8972
N 0.3686 2.6635 -0.0430
C -0.2882 1.7710 0.9166
C -1.4452 1.0746 0.1875
H -2.0700 -1.7264 -1.5506
H -2.2300 -1.6099 0.0694
H 0.4157 -3.5541 2.6718
H 4.3621 -2.9069 1.4607
H 2.8314 -1.4396 -0.0079
H -1.7752 0.4730 -2.7587
H -0.1305 1.0273 -2.3593
H -2.7034 2.2405 -1.2854
H -1.2344 3.9565 -0.3828
H -0.3334 3.5210 -1.8396
H 1.0123 2.1173 -0.6040
H -0.7051 2.3778 1.7225
H 0.4364 1.0906 1.3644
H -2.2951 0.8580 0.8304